Conformers, calculated (isolated molecules, atoms numbered as in the SMILES, hydrogens last, machine-learned potential, ±0.4 kJ/mol)

CSc1ccnc(NC(=O)[C@@H]2Cc3nccnc3[C@@H]2C(C)(C)C)n1

conformer,shape,relative energy (kJ/mol)
1,C1-S2-C3-C4 0°; N6-C7-N8-C9 6°; C7-N8-C9-O10 173°; N8-C9-C11-C12 -154°; C18-C19-C20-C21 -60°,0.0
2,C1-S2-C3-C4 180°; N6-C7-N8-C9 173°; C7-N8-C9-O10 13°; N8-C9-C11-C12 -156°; C18-C19-C20-C21 -60°,1.4
3,C1-S2-C3-C4 179°; N6-C7-N8-C9 169°; C7-N8-C9-O10 13°; N8-C9-C11-C12 -156°; C18-C19-C20-C21 61°,1.7
4,C1-S2-C3-C4 179°; N6-C7-N8-C9 -180°; C7-N8-C9-O10 -174°; N8-C9-C11-C12 -127°; C18-C19-C20-C21 -52°,1.8
5,C1-S2-C3-C4 -179°; N6-C7-N8-C9 -160°; C7-N8-C9-O10 -9°; N8-C9-C11-C12 45°; C18-C19-C20-C21 -53°,5.2

CSc1ccnc(NC(=O)[C@@H]2Cc3nccnc3[C@H]2C(C)(C)C)n1

conformer,shape,relative energy (kJ/mol)
1,C1-S2-C3-C4 177°; N6-C7-N8-C9 179°; C7-N8-C9-O10 -176°; N8-C9-C11-C12 -86°; C18-C19-C20-C21 167°,0.0
2,C1-S2-C3-C4 -179°; N6-C7-N8-C9 8°; C7-N8-C9-O10 -178°; N8-C9-C11-C12 -89°; C18-C19-C20-C21 47°,3.1
3,C1-S2-C3-C4 -180°; N6-C7-N8-C9 0°; C7-N8-C9-O10 174°; N8-C9-C11-C12 68°; C18-C19-C20-C21 49°,12.0
4,C1-S2-C3-C4 179°; N6-C7-N8-C9 176°; C7-N8-C9-O10 3°; N8-C9-C11-C12 -97°; C18-C19-C20-C21 48°,12.6
5,C1-S2-C3-C4 -179°; N6-C7-N8-C9 -179°; C7-N8-C9-O10 3°; N8-C9-C11-C12 -166°; C18-C19-C20-C21 59°,13.4

CSc1ccnc2c1ncn2C#Cc1nnccc1N[C@@H](Cl)SC

conformer,shape,relative energy (kJ/mol)
1,C1-S2-C3-C4 -171°; C18-C19-N20-C21 0°; C19-N20-C21-Cl22 75°; N20-C21-S23-C24 56°,0.0
2,C1-S2-C3-C4 165°; C18-C19-N20-C21 2°; C19-N20-C21-Cl22 75°; N20-C21-S23-C24 176°; hydrogen bond N20-H···N6 2.29 Å,1.9
3,C1-S2-C3-C4 170°; C18-C19-N20-C21 5°; C19-N20-C21-Cl22 66°; N20-C21-S23-C24 -68°,7.0
4,C1-S2-C3-C4 0°; C18-C19-N20-C21 -136°; C19-N20-C21-Cl22 62°; N20-C21-S23-C24 67°,15.6
5,C1-S2-C3-C4 163°; C18-C19-N20-C21 8°; C19-N20-C21-Cl22 70°; N20-C21-S23-C24 -177°,25.5

CSc1ccnc2ccccc12

conformer,shape,relative energy (kJ/mol)
1,C1-S2-C3-C4 0°,0.0
2,C1-S2-C3-C4 110°,9.4

CSc1ccncc1C(=O)NCO[C@@H]1CCCCC[C@@H]2SCC[C@@H]21

conformer,shape,relative energy (kJ/mol)
1,C1-S2-C3-C4 124°; C7-C8-C9-O10 -34°; C8-C9-N11-C12 -173°; C9-N11-C12-O13 106°; N11-C12-O13-C14 -69°,0.0
2,C1-S2-C3-C4 124°; C7-C8-C9-O10 -34°; C8-C9-N11-C12 172°; C9-N11-C12-O13 -72°; N11-C12-O13-C14 116°,1.3
3,C1-S2-C3-C4 123°; C7-C8-C9-O10 -34°; C8-C9-N11-C12 -175°; C9-N11-C12-O13 102°; N11-C12-O13-C14 -74°,2.1
4,C1-S2-C3-C4 0°; C7-C8-C9-O10 33°; C8-C9-N11-C12 171°; C9-N11-C12-O13 -82°; N11-C12-O13-C14 155°,5.2
5,C1-S2-C3-C4 -102°; C7-C8-C9-O10 115°; C8-C9-N11-C12 175°; C9-N11-C12-O13 -101°; N11-C12-O13-C14 86°,10.2

CSc1ccncc1C(=O)NCO[C@@H]1CCCCC[C@H]2SCC[C@@H]12

conformer,shape,relative energy (kJ/mol)
1,C1-S2-C3-C4 -3°; C7-C8-C9-O10 62°; C8-C9-N11-C12 17°; C9-N11-C12-O13 72°; N11-C12-O13-C14 -140°,0.0
2,C1-S2-C3-C4 125°; C7-C8-C9-O10 -38°; C8-C9-N11-C12 171°; C9-N11-C12-O13 -87°; N11-C12-O13-C14 -178°,3.6
3,C1-S2-C3-C4 -4°; C7-C8-C9-O10 61°; C8-C9-N11-C12 22°; C9-N11-C12-O13 71°; N11-C12-O13-C14 -168°,6.3
4,C1-S2-C3-C4 -101°; C7-C8-C9-O10 119°; C8-C9-N11-C12 171°; C9-N11-C12-O13 -86°; N11-C12-O13-C14 152°,7.8
5,C1-S2-C3-C4 -103°; C7-C8-C9-O10 114°; C8-C9-N11-C12 -179°; C9-N11-C12-O13 -173°; N11-C12-O13-C14 176°,20.7